## Calculated vibrations (isolated molecules, harmonic)

### C[C@]1(NC(=O)N[C@@H]2CCCCS2)CCSC1, C11H20N2OS2

Frequencies (harmonic, cm-1): 24, 30, 58, 63, 94, 113, 138, 184, 197, 225, 233, 239, 286, 318, 332, 350, 366, 390, 400, 429, 460, 480, 489, 527, 560, 580, 682, 702, 708, 763, 774, 790, 813, 836, 851, 859, 904, 912, 944, 954, 969, 982, 1007, 1020, 1037, 1060, 1088, 1100, 1104, 1111, 1143, 1148, 1178, 1198, 1202, 1229, 1250, 1262, 1268, 1279, 1288, 1302, 1320, 1334, 1353, 1359, 1378, 1393, 1397, 1409, 1472, 1478, 1480, 1485, 1487, 1497, 1499, 1508, 1517, 1520, 1554, 1752, 3021, 3024, 3030, 3039, 3043, 3048, 3052, 3068, 3075, 3077, 3084, 3092, 3103, 3106, 3117, 3121, 3149, 3154, 3601, 3604
Zero-point energy: 194.5 kcal/mol
Entropy at 298.15 K (vibrations below 60 cm^-1 counted as 60): 547.6 J/(mol K)
Rotational constants (GHz): 1.006, 0.184, 0.169

### CNC(=O)[C@H](NCc1cncnn1)c1cnncn1, C10H12N8O

Frequencies (harmonic, cm-1): 18, 32, 44, 48, 50, 77, 85, 105, 144, 155, 194, 225, 260, 305, 351, 363, 370, 374, 382, 484, 504, 520, 548, 604, 642, 661, 673, 706, 768, 789, 818, 823, 865, 888, 924, 935, 950, 972, 990, 1001, 1012, 1039, 1063, 1068, 1083, 1107, 1138, 1156, 1158, 1165, 1198, 1218, 1232, 1247, 1284, 1295, 1307, 1313, 1330, 1374, 1387, 1412, 1447, 1458, 1472, 1486, 1494, 1517, 1535, 1558, 1562, 1590, 1602, 1615, 1738, 3051, 3063, 3066, 3121, 3126, 3161, 3169, 3205, 3209, 3232, 3472, 3600
Zero-point energy: 149.8 kcal/mol
Entropy at 298.15 K (vibrations below 60 cm^-1 counted as 60): 562.8 J/(mol K)
Rotational constants (GHz): 0.811, 0.238, 0.209